Computed conformers of CC(=O)CCC(=O)O/N=C/OC(C)=O (isolated molecules, atoms numbered as in the SMILES, hydrogens last, machine-learned potential, ±0.1 kcal/mol)

conformer: shape | energy above the lowest (kcal/mol)
1: C1-C2-C4-C5 -166°; C2-C4-C5-C6 67°; C4-C5-C6-O7 18°; C5-C6-O8-N9 -172°; C6-O8-N9-C10 -157° | 0.00
2: C1-C2-C4-C5 151°; C2-C4-C5-C6 -67°; C4-C5-C6-O7 -4°; C5-C6-O8-N9 179°; C6-O8-N9-C10 174° | 0.01
3: C1-C2-C4-C5 -156°; C2-C4-C5-C6 68°; C4-C5-C6-O7 4°; C5-C6-O8-N9 -2°; C6-O8-N9-C10 175° | 0.06
4: C1-C2-C4-C5 177°; C2-C4-C5-C6 -177°; C4-C5-C6-O7 99°; C5-C6-O8-N9 0°; C6-O8-N9-C10 -172° | 2.16